Reaction enthalpies from bond strengths (calculated, gas phase, 298.15 K, bond dissociation enthalpies in kJ/mol, ±2 kJ/mol):

CSCOC(=O)C(N)N + S → CSCOC(=O)C(N)S + N
Broken: C-N in CSCOC(=O)C(N)N 293, S-H in S 380
Formed: C-S in CSCOC(=O)C(N)S 235, N-H in N 449
ΔH = 673 - 684 = -11 kJ/mol

CSCOC(=O)C(N)S + N → CN + NC(S)C(=O)OCS
Broken: C-S in CSCOC(=O)C(N)S 309, N-H in N 449
Formed: C-N in CN 352, S-H in NC(S)C(=O)OCS 364
ΔH = 758 - 716 = 42 kJ/mol

N#CC(N)C(=O)OCC(N)=O + C → CN + N#CCC(=O)OCC(N)=O
Broken: N-C in N#CC(N)C(=O)OCC(N)=O 315, C-H in C 438
Formed: N-C in CN 352, C-H in N#CCC(=O)OCC(N)=O 382
ΔH = 753 - 734 = 19 kJ/mol